## Molecules in contact, computed (isolated molecules, best geometry found, against the relaxed molecules far apart, from a machine-learned potential, ±0.4 kJ/mol)

{"pair": "C=NCOC with methylamine (CN)", "interaction_energy_kj_per_mol": -17, "closest_contact": "N···H 2.32 Å"}
{"pair": "FC[C@@H]1CCO1 with tetrahydrofuran (C1CCOC1)", "interaction_energy_kj_per_mol": -22, "closest_contact": "H···H 2.31 Å"}
{"pair": "CCC[C@@H]1CO1 with bromomethane (CBr)", "interaction_energy_kj_per_mol": -16, "closest_contact": "O···H 2.33 Å"}
{"pair": "acetate (CC(=O)[O-]) with nitrogen (N#N)", "interaction_energy_kj_per_mol": -13, "closest_contact": "O···N 3.24 Å"}
{"pair": "COCCO with hydrogen cyanide (C#N)", "interaction_energy_kj_per_mol": -26, "closest_contact": "O···H 1.98 Å"}
{"pair": "cyclopentane (C1CCCC1) with [SiH4]", "interaction_energy_kj_per_mol": -7, "closest_contact": "H···H 2.56 Å"}